**Conformers, calculated (isolated molecules, atoms numbered as in the SMILES, hydrogens last, from a machine-learned potential, ±0.4 kJ/mol)**

**C=CO[C@@H](C=O)/C=C/O**

conformer,shape,ΔE (kJ/mol)
1,C1-C2-O3-C4 1°; C2-O3-C4-C5 69°; O3-C4-C5-O6 -155°; O3-C4-C7-C8 -6°; C7-C8-O9-H17 1°,0.00
2,C1-C2-O3-C4 2°; C2-O3-C4-C5 68°; O3-C4-C5-O6 -148°; O3-C4-C7-C8 126°; C7-C8-O9-H17 -1°,0.71
3,C1-C2-O3-C4 7°; C2-O3-C4-C5 158°; O3-C4-C5-O6 -159°; O3-C4-C7-C8 -6°; C7-C8-O9-H17 2°,4.34
4,C1-C2-O3-C4 2°; C2-O3-C4-C5 68°; O3-C4-C5-O6 -148°; O3-C4-C7-C8 128°; C7-C8-O9-H17 179°,4.68
5,C1-C2-O3-C4 0°; C2-O3-C4-C5 157°; O3-C4-C5-O6 152°; O3-C4-C7-C8 124°; C7-C8-O9-H17 -3°,5.60

17
C=CO[C@@H](C=O)/C=C/O conformer 1, 0.00 kJ/mol
C 0.066 2.590 0.938
C -0.092 2.099 -0.291
O -0.017 0.800 -0.687
C 0.243 -0.138 0.336
C -0.959 -0.244 1.266
O -0.877 -0.603 2.412
C 0.447 -1.489 -0.278
C 0.267 -1.737 -1.575
O 0.417 -2.944 -2.178
H 0.280 1.989 1.808
H -0.026 3.655 1.071
H -0.308 2.732 -1.139
H 1.117 0.158 0.923
H -1.926 -0.021 0.780
H 0.721 -2.279 0.411
H -0.008 -0.967 -2.278
H 0.657 -3.600 -1.518

17
C=CO[C@@H](C=O)/C=C/O conformer 2, 0.71 kJ/mol
C 1.735 -2.034 0.665
C 2.018 -0.735 0.775
O 1.222 0.323 0.468
C -0.084 0.001 0.007
C -0.887 -0.609 1.150
O -1.743 -1.439 0.990
C -0.736 1.266 -0.432
C -1.259 1.390 -1.652
O -1.901 2.474 -2.142
H 2.495 -2.742 0.952
H 0.795 -2.421 0.307
H 2.973 -0.386 1.140
H -0.045 -0.718 -0.815
H -0.646 -0.197 2.147
H -0.782 2.078 0.284
H -1.210 0.596 -2.383
H -1.943 3.152 -1.462

17
C=CO[C@@H](C=O)/C=C/O conformer 3, 4.34 kJ/mol
C 2.010 0.717 -1.004
C 1.660 1.096 0.223
O 0.734 0.524 1.040
C 0.162 -0.700 0.618
C -0.372 -1.359 1.878
O -0.588 -2.541 1.954
C -0.982 -0.532 -0.342
C -1.494 0.656 -0.659
O -2.544 0.876 -1.489
H 2.781 1.276 -1.509
H 1.551 -0.108 -1.525
H 2.107 1.947 0.715
H 0.932 -1.352 0.196
H -0.576 -0.663 2.709
H -1.406 -1.448 -0.736
H -1.087 1.581 -0.278
H -2.889 0.031 -1.791

17
C=CO[C@@H](C=O)/C=C/O conformer 4, 4.68 kJ/mol
C 1.669 0.075 -2.193
C 0.461 -0.491 -2.218
O -0.450 -0.562 -1.212
C -0.081 0.079 0.003
C -0.041 1.588 -0.210
O 0.713 2.318 0.380
C -1.117 -0.243 1.022
C -0.783 -0.746 2.207
O -1.716 -0.996 3.162
H 2.263 0.034 -3.092
H 2.087 0.575 -1.335
H 0.075 -0.977 -3.102
H 0.907 -0.250 0.335
H -0.789 1.969 -0.927
H -2.151 -0.027 0.788
H 0.245 -0.974 2.461
H -1.291 -1.373 3.932

**CN(C)[C@@H]1CCSO1**

conformer,shape,ΔE (kJ/mol)
1,C1-N2-C4-C5 -171°,0.00
2,C1-N2-C4-C5 61°,2.26
3,C1-N2-C4-C5 -72°,7.91
4,C1-N2-C4-C5 180°,11.20
5,C1-N2-C4-C5 -75°,13.62

19
CN(C)[C@@H]1CCSO1 conformer 1, 0.00 kJ/mol
C -0.974 -2.002 -0.736
N -0.829 -0.765 0.017
C -1.556 0.319 -0.626
C 0.530 -0.467 0.313
C 0.729 0.711 1.292
C 1.534 1.795 0.577
S 2.540 0.835 -0.563
O 1.245 -0.139 -0.919
H -0.597 -1.918 -1.761
H -0.433 -2.800 -0.230
H -2.028 -2.272 -0.775
H -1.195 0.521 -1.640
H -2.609 0.047 -0.678
H -1.474 1.233 -0.042
H 0.992 -1.370 0.714
H -0.232 1.080 1.642
H 1.287 0.355 2.154
H 2.173 2.364 1.247
H 0.895 2.474 0.014

19
CN(C)[C@@H]1CCSO1 conformer 2, 2.26 kJ/mol
C 1.325 -1.079 -0.898
N -0.094 -0.988 -0.583
C -0.575 -2.243 -0.020
C -0.475 0.126 0.208
C -0.204 1.500 -0.395
C -0.376 2.522 0.732
S -0.209 1.536 2.264
O 0.243 0.144 1.471
H 1.471 -1.930 -1.561
H 1.946 -1.218 -0.008
H 1.661 -0.191 -1.425
H -0.410 -3.041 -0.742
H -1.644 -2.169 0.171
H -0.069 -2.506 0.915
H -1.540 0.031 0.441
H -0.883 1.695 -1.221
H 0.817 1.534 -0.766
H -1.364 2.975 0.727
H 0.378 3.303 0.691

19
CN(C)[C@@H]1CCSO1 conformer 3, 7.91 kJ/mol
C 0.887 1.559 0.486
N 0.530 0.461 -0.400
C 0.645 0.900 -1.784
C -0.814 -0.010 -0.116
C -0.881 -0.779 1.197
C -0.142 -2.087 0.926
S -0.522 -2.436 -0.815
O -1.245 -0.934 -1.095
H 0.198 2.412 0.390
H 0.896 1.239 1.524
H 1.888 1.903 0.234
H -0.042 1.729 -2.012
H 1.664 1.238 -1.959
H 0.428 0.075 -2.454
H -1.548 0.809 -0.166
H -0.441 -0.245 2.034
H -1.929 -0.972 1.417
H -0.500 -2.899 1.553
H 0.930 -1.963 1.040

19
CN(C)[C@@H]1CCSO1 conformer 4, 11.20 kJ/mol
C 0.405 2.200 -0.488
N -0.259 0.908 -0.602
C -0.028 0.350 -1.925
C 0.205 0.011 0.420
C -0.455 -1.368 0.373
C -0.420 -1.949 1.797
S 0.197 -0.582 2.826
O -0.169 0.567 1.681
H -0.012 2.877 -1.231
H 1.489 2.120 -0.657
H 0.233 2.614 0.500
H -0.363 1.069 -2.670
H -0.597 -0.566 -2.061
H 1.036 0.136 -2.110
H 1.306 -0.091 0.413
H 0.052 -2.027 -0.328
H -1.485 -1.229 0.048
H 0.271 -2.782 1.891
H -1.408 -2.263 2.121

**ClCCC#C[C@@H]1CO1**

conformer,shape,ΔE (kJ/mol)
1,Cl1-C2-C3-C4 -179°,0.00
2,Cl1-C2-C3-C4 -65°,2.67
3,Cl1-C2-C3-C4 66°,3.18

15
ClCCC#C[C@@H]1CO1 conformer 1, 0.00 kJ/mol
Cl 4.193 0.113 1.304
C 2.433 0.365 1.178
C 1.837 -0.592 0.157
C 0.397 -0.374 0.035
C -0.786 -0.150 -0.038
C -2.203 0.106 -0.128
C -2.890 0.087 -1.424
O -2.597 1.321 -0.776
H 2.012 0.199 2.164
H 2.274 1.399 0.887
H 2.035 -1.619 0.461
H 2.320 -0.441 -0.808
H -2.780 -0.123 0.759
H -2.307 -0.113 -2.312
H -3.939 -0.178 -1.458

15
ClCCC#C[C@@H]1CO1 conformer 2, 2.67 kJ/mol
Cl -1.005 0.976 -2.666
C -1.549 1.762 -1.161
C -0.385 2.022 -0.219
C 0.230 0.792 0.271
C 0.706 -0.244 0.665
C 1.291 -1.475 1.134
C 0.914 -2.761 0.538
O 0.420 -2.383 1.821
H -2.022 2.696 -1.449
H -2.282 1.103 -0.707
H 0.363 2.632 -0.725
H -0.761 2.602 0.627
H 2.273 -1.387 1.581
H 1.630 -3.572 0.542
H 0.177 -2.764 -0.253

15
ClCCC#C[C@@H]1CO1 conformer 3, 3.18 kJ/mol
Cl -1.554 -1.950 -2.274
C -1.668 -0.172 -2.291
C -1.705 0.395 -0.881
C -0.462 0.172 -0.148
C 0.581 0.001 0.433
C 1.828 -0.226 1.120
C 1.975 0.095 2.543
O 2.551 0.935 1.547
H -2.578 0.080 -2.827
H -0.806 0.196 -2.838
H -1.888 1.469 -0.954
H -2.542 -0.042 -0.336
H 2.456 -1.004 0.704
H 2.684 -0.466 3.139
H 1.127 0.518 3.064

**CN(c1ncn[nH]1)[C@@H]1C[C@@H]2CS[C@@H](OC(F)(F)F)C[C@H]21**

conformer,shape,ΔE (kJ/mol)
1,C1-N2-C3-N4 -159°; C1-N2-C8-C9 -49°; S12-C13-O14-C15 -110°; C13-O14-C15-F16 -62°; C9 on C10 equatorial; O14 on C13 equatorial; C8 on C20 equatorial,0.00
2,C1-N2-C3-N4 -22°; C1-N2-C8-C9 152°; S12-C13-O14-C15 -111°; C13-O14-C15-F16 58°; C9 on C10 equatorial; O14 on C13 equatorial; C8 on C20 equatorial,1.49
3,C1-N2-C3-N4 156°; C1-N2-C8-C9 152°; S12-C13-O14-C15 -118°; C13-O14-C15-F16 60°; C9 on C10 equatorial; O14 on C13 equatorial; C8 on C20 equatorial,2.08
4,C1-N2-C3-N4 -21°; C1-N2-C8-C9 153°; S12-C13-O14-C15 -123°; C13-O14-C15-F16 -179°,4.88

**CN(c1ncn[nH]1)[C@@H]1C[C@@H]2CS[C@H](OC(F)(F)F)C[C@H]21**

conformer,shape,ΔE (kJ/mol)
1,C1-N2-C3-N4 166°; C1-N2-C8-C9 59°; S12-C13-O14-C15 98°; C13-O14-C15-F16 62°; C9 on C10 equatorial; O14 on C13 axial; C8 on C20 equatorial,0.00
2,C1-N2-C3-N4 -156°; C1-N2-C8-C9 -48°; S12-C13-O14-C15 101°; C13-O14-C15-F16 -177°; C9 on C10 equatorial; O14 on C13 axial; C8 on C20 equatorial,0.51
3,C1-N2-C3-N4 -18°; C1-N2-C8-C9 150°; S12-C13-O14-C15 101°; C13-O14-C15-F16 64°; C9 on C10 equatorial; O14 on C13 axial; C8 on C20 equatorial,1.29
4,C1-N2-C3-N4 159°; C1-N2-C8-C9 149°; S12-C13-O14-C15 101°; C13-O14-C15-F16 -177°; C9 on C10 equatorial; O14 on C13 axial; C8 on C20 equatorial,1.77

**C=C(C)[C@@H]1C(=O)NC(=O)[C@H]1c1ccccc1**

conformer,shape,ΔE (kJ/mol)
1,C1-C2-C4-C5 -134°; C8-C10-C11-C12 35°,0.00
2,C1-C2-C4-C5 8°; C8-C10-C11-C12 63°,3.44
3,C1-C2-C4-C5 104°; C8-C10-C11-C12 37°,4.01
4,C1-C2-C4-C5 117°; C8-C10-C11-C12 130°,5.06
5,C1-C2-C4-C5 96°; C8-C10-C11-C12 29°,5.17